Stick-man of single atoms of C and N, C10N10, calculated

Start (Å):
N 1.42 -0.07 0.03
C 0.79 1.36 -0.01
N -0.78 1.40 0.14
C -1.33 -0.03 0.06
N -0.80 -1.32 0.13
C 0.72 -1.34 0.05
N 0.03 -2.90 0.02
C -0.08 -4.31 0.01
N -0.09 -5.70 -0.02
C -3.46 -0.89 -0.08
N -2.15 -1.56 -0.06
C -1.04 -2.33 -0.08
N 2.33 -1.16 0.00
C 3.33 -0.24 -0.03
N -2.36 -9.59 -0.05
C -1.74 -8.48 -0.05
N -1.17 -7.42 0.03
C 1.01 -7.39 -0.11
N 1.67 -8.50 0.09
C 2.37 -9.55 0.00

Relaxed: C6N6, C3N3 and CN
Energy released: 823 kcal/mol, ±2%

Relaxed positions (Å):
N (1.72, -0.44, 0.96); C (-1.41, 1.71, 0.74); N (-1.31, 0.64, 0.24); C (-1.46, -0.55, -0.38); N (-0.33, -1.29, -0.25); C (0.80, -0.88, 0.41); N (0.73, -3.31, -0.56); C (0.74, -4.57, -0.99); N (0.78, -5.69, -1.30); C (-2.25, -3.40, -2.19); N (-1.39, -2.96, -1.52); C (-0.30, -2.60, -0.79); N (3.85, -3.59, 0.09); C (4.11, -2.60, 0.64); N (-1.67, -4.39, 1.13); C (-1.79, -5.50, 0.83); N (-2.02, -6.75, 0.42); C (-1.23, -7.70, 0.45); N (0.02, -7.89, 0.89); C (1.09, -8.28, 1.23)

Stick-man of single atoms of H, O and Si, Si7H6O6

Start (Å):
Si 1.56 -0.01 0.00
O 0.76 1.17 0.01
H -0.76 1.19 -0.00
Si -1.42 0.07 -0.11
O -0.79 -1.27 0.10
H 0.72 -1.33 0.06
Si 0.03 -2.89 -0.04
O 0.00 -4.37 0.00
H -0.04 -5.74 -0.10
Si -3.31 -1.02 0.01
O -2.12 -1.82 0.05
H 2.02 -1.84 -0.09
Si 3.32 -1.01 0.03
O -2.44 -9.63 0.06
H -1.71 -8.44 -0.04
Si -1.00 -7.42 -0.05
O 1.08 -7.42 0.04
H 1.77 -8.48 -0.02
Si 2.39 -9.52 0.10

Relaxed: Si7H6O6
Energy released: 35.6 eV, ±2%

Tree of single atoms of H and N, H8N4

Start (Å):
H 0.04 -0.07 -0.08
H 0.04 1.01 0.07
H 0.03 2.16 0.02
H -0.01 3.12 -0.04
H -0.09 4.35 0.01
H 0.03 5.32 -0.03
N -2.25 2.34 0.09
N -1.12 1.82 -0.02
N 1.15 1.84 0.02
N 2.25 2.23 0.03
H -1.50 4.23 -0.01
H 1.44 4.21 -0.04

Relaxed: 4 H2 and 2 N2 (nitrogen)
Energy released: 1634 kJ/mol, ±2%